Reaction enthalpies from bond strengths, computed (isolated molecules, 298.15 K, bond dissociation enthalpies in kcal/mol, ±0.5 kcal/mol)

CC(=O)c1ccc(C(C)(C)C)[nH]1 + bromine (BrBr) → CC(C)(C)Br + CC(=O)c1ccc(Br)[nH]1; broken C-C in CC(=O)c1ccc(C(C)(C)C)[nH]1 107.9, Br-Br in bromine (BrBr) 46.0; formed C-Br in CC(C)(C)Br 71.1, C-Br in CC(=O)c1ccc(Br)[nH]1 86.4; ΔH 153.9 - 157.5 = -3.6 kcal/mol

COP(=O)(O)OCC1CO1 + methane (C) → methyloxirane (CC1CO1) + COP(=O)(O)OC; broken C-C in COP(=O)(O)OCC1CO1 99.3, C-H in methane (C) 104.7; formed C-C in methyloxirane (CC1CO1) 96.7, C-H in COP(=O)(O)OC 100.1; ΔH 204.0 - 196.8 = 7.2 kcal/mol

O=P(O)(O)OCC(O)O + chlorine (ClCl) → O=P(O)(O)OCCl + OC(O)Cl; broken C-C in O=P(O)(O)OCC(O)O 96.0, Cl-Cl in chlorine (ClCl) 57.8; formed C-Cl in O=P(O)(O)OCCl 83.9, C-Cl in OC(O)Cl 86.6; ΔH 153.8 - 170.5 = -16.7 kcal/mol

NC(=O)c1cccc(C(N)=O)c1 + hydrogen ([H][H]) → NC(=O)c1cccc(C=O)c1 + ammonia (N); broken C-N in NC(=O)c1cccc(C(N)=O)c1 98.7, H-H in hydrogen ([H][H]) 104.1; formed C-H in NC(=O)c1cccc(C=O)c1 91.3, N-H in ammonia (N) 107.2; ΔH 202.8 - 198.5 = 4.3 kcal/mol